Bond lengths and angles, calculated (gas phase, atoms numbered as in the SMILES, hydrogens last)

NCc1ccnc(CO)n1:

bond,length (Å)
N1-C2,1.456
C2-C3,1.505
C3:C4,1.393
C4:C5,1.382
C5:N6,1.337
N6:C7,1.330
C7-C8,1.505
C8-O9,1.403
C7:N10,1.334
N10:C3,1.334

angle,value (degrees)
N1-C2-C3,112.1
C2-C3-C4,122.7
C2-C3-N10,115.9
C4-C3-N10,121.5
C3-C4-C5,116.8
C4-C5-N6,122.4
C5-N6-C7,116.1
N6-C7-C8,116.7
N6-C7-N10,126.5
C8-C7-N10,116.9
C7-C8-O9,112.5
C7-N10-C3,116.8

C#CCC[C@H](OC(C)=O)C1CC1:

bond,length (Å)
C1#C2,1.206
C2-C3,1.462
C3-C4,1.530
C4-C5,1.516
C5-O6,1.449
O6-C7,1.347
C7-C8,1.501
C7=O9,1.204
C5-C10,1.497
C10-C11,1.504
C11-C12,1.502
C12-C10,1.502

angle,value (degrees)
C1-C2-C3,178.1
C2-C3-C4,112.5
C3-C4-C5,113.6
C4-C5-O6,106.2
C4-C5-C10,112.0
O6-C5-C10,110.1
C5-O6-C7,117.0
O6-C7-C8,110.5
O6-C7-O9,124.4
C8-C7-O9,125.1
C5-C10-C11,117.9
C5-C10-C12,120.0
C11-C10-C12,60.0
C10-C11-C12,59.9

C#CC=C=CCc1ccccc1:

bond,length (Å)
C1#C2,1.207
C2-C3,1.428
C3=C4,1.316
C4=C5,1.305
C5-C6,1.508
C6-C7,1.510
C7:C8,1.392
C8:C9,1.392
C9:C10,1.389
C10:C11,1.392
C11:C12,1.389
C12:C7,1.396

angle,value (degrees)
C1-C2-C3,178.5
C2-C3-C4,122.8
C3-C4-C5,179.0
C4-C5-C6,123.7
C5-C6-C7,111.8
C6-C7-C8,121.0
C6-C7-C12,120.2
C8-C7-C12,118.9
C7-C8-C9,120.7
C8-C9-C10,120.0
C9-C10-C11,119.6
C10-C11-C12,120.2
C11-C12-C7,120.6

ON[C@H]1C[C@@H]2CC[C@@H]21:

bond,length (Å)
O1-N2,1.440
N2-C3,1.453
C3-C4,1.547
C4-C5,1.550
C5-C6,1.536
C6-C7,1.551
C7-C8,1.550
C8-C3,1.530
C8-C5,1.568

angle,value (degrees)
O1-N2-C3,107.3
N2-C3-C4,108.1
N2-C3-C8,111.2
C4-C3-C8,89.7
C3-C4-C5,90.3
C4-C5-C6,113.7
C4-C5-C8,88.2
C6-C5-C8,90.1
C5-C6-C7,89.6
C6-C7-C8,90.2
C7-C8-C3,113.5
C7-C8-C5,88.4
C3-C8-C5,90.2

CN(C)CS(=O)(=O)c1scnc1Cl:

bond,length (Å)
C1-N2,1.455
N2-C3,1.456
N2-C4,1.435
C4-S5,1.789
S5=O6,1.434
S5=O7,1.429
S5-C8,1.753
C8:S9,1.711
S9:C10,1.708
C10:N11,1.308
N11:C12,1.358
C12-Cl13,1.708
C12:C8,1.371

angle,value (degrees)
C1-N2-C3,111.6
C1-N2-C4,111.9
C3-N2-C4,112.5
N2-C4-S5,111.3
C4-S5-O6,109.5
C4-S5-O7,107.6
C4-S5-C8,102.5
O6-S5-O7,120.7
O6-S5-C8,105.4
O7-S5-C8,109.7
S5-C8-S9,120.5
S5-C8-C12,130.2
S9-C8-C12,109.3
C8-S9-C10,88.9

CCc1ccc(-c2ccc(Cl)cc2)cc1:

bond,length (Å)
C1-C2,1.528
C2-C3,1.503
C3:C4,1.393
C4:C5,1.389
C5:C6,1.396
C6-C7,1.478
C7:C8,1.397
C8:C9,1.389
C9:C10,1.388
C10-Cl11,1.731
C10:C12,1.388
C12:C13,1.388
C6:C14,1.397
C14:C15,1.388
C15:C3,1.395
C13:C7,1.397

angle,value (degrees)
C1-C2-C3,111.8
C2-C3-C4,121.1
C2-C3-C15,120.8
C4-C3-C15,118.1
C3-C4-C5,121.1
C4-C5-C6,120.8
C5-C6-C7,121.0
C5-C6-C14,118.2
C7-C6-C14,120.8
C6-C7-C8,120.9
C6-C7-C13,120.8
C8-C7-C13,118.3
C7-C8-C9,121.2
C8-C9-C10,119.2